**Calculated bonds broken and formed (gas phase, 298.15 K, bond dissociation enthalpies in kJ/mol, ±2 kJ/mol)**

C#CCC(C)(C)C(=O)O + hydrogen ([H][H]) → propyne (C#CC) + CC(C)C(=O)O; broken C-C in C#CCC(C)(C)C(=O)O 288, H-H in hydrogen ([H][H]) 435; formed C-H in propyne (C#CC) 383, C-H in CC(C)C(=O)O 376; ΔH 723 - 759 = -36 kJ/mol

Oc1csc(Cl)n1 + chlorine (ClCl) → hydrogen chloride (Cl) + Oc1nc(Cl)sc1Cl; broken H-C in Oc1csc(Cl)n1 504, Cl-Cl in chlorine (ClCl) 242; formed H-Cl in hydrogen chloride (Cl) 431, C-Cl in Oc1nc(Cl)sc1Cl 411; ΔH 746 - 842 = -96 kJ/mol

CCc1nc(CO)cs1 + hydrogen chloride (Cl) → OCc1csc(CCl)n1 + methane (C); broken C-C in CCc1nc(CO)cs1 322, Cl-H in hydrogen chloride (Cl) 431; formed C-Cl in OCc1csc(CCl)n1 287, C-H in methane (C) 438; ΔH 753 - 725 = 28 kJ/mol

COC(=O)C=CBr + water (O) → COC(=O)C=C(O)Br + hydrogen ([H][H]); broken C-H in COC(=O)C=CBr 458, O-H in water (O) 496; formed C-O in COC(=O)C=C(O)Br 490, H-H in hydrogen ([H][H]) 435; ΔH 954 - 925 = 29 kJ/mol